One bond to hydrogen stretched or pressed, calculated positions (bohr) and forces (hartree/bohr, ±0.00018). Atoms in the order of the SMILES, hydrogens last

molecule            bond    relaxed length (bohr)  length (bohr)  force on H, away from its neighbour (hartree/bohr)  energy above the relaxed shape (hartree)
C=C(C)CC(=O)SCC#CC  C3–H15  2.056                  2.261          -0.0519                                             0.0059

C=C(C)CC(=O)SCC#CC:

23
positions, forces
C -3.421 3.491 4.364 -0.0002 -0.0001 0.0002
C -1.166 4.240 3.522 -0.0007 -0.0004 0.0027
C 0.985 4.894 5.244 -0.0120 -0.0066 0.0439
C -0.658 4.435 0.722 0.0011 -0.0001 0.0003
C 1.033 2.283 -0.127 -0.0008 -0.0001 -0.0001
O 3.276 2.189 0.286 0.0007 0.0001 0.0002
S -0.626 -0.141 -1.721 0.0000 0.0001 0.0000
C 2.006 -2.293 -2.199 -0.0004 -0.0001 -0.0001
C 1.116 -4.535 -3.519 0.0002 0.0000 0.0000
C 0.349 -6.381 -4.611 0.0000 0.0001 0.0001
C -0.561 -8.626 -5.929 -0.0003 0.0001 0.0001
H -4.938 3.026 3.077 -0.0001 0.0001 -0.0001
H -3.794 3.323 6.367 0.0002 0.0001 -0.0005
H 2.647 3.764 4.799 -0.0003 -0.0006 0.0017
H 0.421 4.561 7.408 0.0132 0.0078 -0.0496
H 1.523 6.871 5.000 -0.0005 -0.0003 0.0017
H 0.342 6.187 0.292 0.0000 0.0002 -0.0001
H -2.424 4.389 -0.331 -0.0005 0.0001 -0.0002
H 3.451 -1.302 -3.271 0.0002 0.0001 -0.0002
H 2.787 -2.759 -0.356 0.0000 -0.0001 0.0003
H -1.217 -8.146 -7.817 0.0000 0.0001 -0.0001
H -2.122 -9.487 -4.903 0.0001 0.0001 0.0000
H 0.940 -10.020 -6.104 0.0002 -0.0002 0.0000